Geometry and vibrations (calculated, gas phase, Å, at the energy minimum)

CN(c1cnoc1C(F)(F)F)[C@H]1[C@@H](Br)CC[C@]1(Cl)[C@H](N)CCO, C13H18BrClF3N3O2:

Harmonic vibrations (cm^-1): 18, 28, 37, 44, 49, 69, 94, 102, 123, 134, 141, 160, 182, 192, 211, 221, 236, 250, 273, 294, 301, 307, 319, 332, 338, 358, 370, 391, 416, 436, 464, 505, 524, 529, 548, 562, 615, 617, 648, 660, 692, 717, 752, 776, 825, 832, 874, 882, 913, 931, 942, 961, 970, 985, 1015, 1017, 1030, 1053, 1084, 1102, 1105, 1116, 1140, 1146, 1153, 1156, 1157, 1184, 1196, 1213, 1230, 1234, 1245, 1264, 1274, 1287, 1287, 1299, 1316, 1317, 1327, 1346, 1352, 1358, 1397, 1420, 1434, 1454, 1462, 1476, 1483, 1491, 1500, 1501, 1527, 1533, 1534, 1645, 1679, 3014, 3031, 3034, 3040, 3048, 3057, 3083, 3083, 3098, 3100, 3126, 3134, 3150, 3198, 3271, 3489, 3581, 3858
Zero-point energy: 8.684 eV
Entropy at 298.15 K (vibrations below 60 cm^-1 counted as 60): 669.3 J/(mol K)
Rotational constants (GHz): 0.211, 0.188, 0.132

41
CN(c1cnoc1C(F)(F)F)[C@H]1[C@@H](Br)CC[C@]1(Cl)[C@H](N)CCO C13H18BrClF3N3O2
C -2.6197 -0.8013 0.8256
N -1.2510 -0.6642 1.3075
C -1.0321 0.4692 2.0687
C -1.9352 1.5676 2.2289
N -1.4653 2.4917 3.0212
O -0.2216 2.0586 3.4232
C 0.0108 0.8451 2.8696
C 1.3040 0.2177 3.2490
F 1.7303 0.6531 4.4265
F 2.2820 0.4674 2.3563
F 1.1862 -1.1153 3.3148
C -0.1410 -1.1668 0.5323
C 0.2202 -2.6671 0.6804
Br -1.2657 -3.8889 0.9921
C 0.9879 -3.0322 -0.5943
C 1.2622 -1.6964 -1.2910
C 0.0410 -0.8343 -0.9739
Cl -1.3259 -1.4516 -1.9900
C 0.2384 0.6574 -1.2539
N -0.9876 1.3919 -0.9607
C 0.8064 0.9108 -2.6548
C 0.9733 2.3847 -2.9538
O 1.7498 2.9525 -1.9052
H -3.2899 -0.7787 1.6842
H -2.7362 -1.7561 0.3317
H -2.8842 -0.0042 0.1283
H -2.9043 1.7025 1.7823
H 0.7423 -0.6754 0.9424
H 0.8146 -2.7946 1.5775
H 1.8971 -3.5871 -0.3744
H 0.3632 -3.6504 -1.2341
H 2.1404 -1.2031 -0.8646
H 1.4210 -1.8118 -2.3596
H 0.9844 0.9945 -0.5291
H -0.7756 2.3775 -0.8773
H -1.6457 1.2840 -1.7238
H 0.1449 0.4714 -3.4054
H 1.7806 0.4290 -2.7472
H -0.0017 2.8763 -3.0157
H 1.4718 2.5070 -3.9179
H 1.9299 3.8697 -2.1159

CN(c1cnsc1C(=O)O[C@H]1COCS1)[C@H](C(N)=O)S(C)(=O)=O, C11H15N3O6S3:

Harmonic vibrations (cm^-1): 17, 29, 45, 47, 58, 72, 82, 88, 98, 114, 131, 150, 162, 172, 184, 199, 211, 217, 244, 263, 289, 302, 312, 346, 361, 367, 387, 422, 454, 463, 489, 509, 521, 529, 542, 564, 606, 628, 656, 693, 722, 735, 741, 767, 778, 789, 816, 817, 873, 908, 926, 936, 961, 974, 984, 986, 994, 1012, 1063, 1082, 1103, 1119, 1140, 1141, 1169, 1181, 1211, 1222, 1238, 1250, 1279, 1300, 1313, 1318, 1337, 1345, 1358, 1367, 1386, 1392, 1423, 1447, 1451, 1470, 1474, 1493, 1497, 1512, 1519, 1577, 1616, 1738, 1764, 3021, 3034, 3037, 3060, 3074, 3120, 3130, 3155, 3156, 3158, 3162, 3199, 3220, 3525, 3701
Zero-point energy: 7.612 eV
Entropy at 298.15 K (vibrations below 60 cm^-1 counted as 60): 680.1 J/(mol K)
Rotational constants (GHz): 0.442, 0.103, 0.092

38
CN(c1cnsc1C(=O)O[C@H]1COCS1)[C@H](C(N)=O)S(C)(=O)=O C11H15N3O6S3
C 1.8638 0.4094 0.2149
N 0.7110 0.1558 1.0788
C 0.0952 -1.0942 0.9769
C 0.1164 -2.1349 1.9474
N -0.5435 -3.2328 1.6324
S -1.2060 -3.0888 0.1417
C -0.6457 -1.4993 -0.1213
C -1.0366 -0.6885 -1.2779
O -0.8227 0.4980 -1.4095
O -1.6943 -1.4245 -2.1852
C -2.2066 -0.6772 -3.3150
C -1.0500 -0.2708 -4.2569
O -1.3568 -0.6550 -5.5789
C -1.9914 -1.8991 -5.5301
S -3.2977 -1.7243 -4.2698
C 0.5824 0.8923 2.2937
C 0.1350 2.3472 2.0827
N -0.3364 2.6094 0.8526
O 0.1750 3.1474 2.9996
S 2.1207 0.8139 3.2927
C 1.6907 1.3766 4.9062
O 3.0830 1.7098 2.7235
O 2.4228 -0.5906 3.3748
H 1.5964 0.1739 -0.8117
H 2.7303 -0.1802 0.5184
H 2.1257 1.4626 0.2733
H 0.6505 -2.0776 2.8847
H -2.7511 0.1773 -2.9260
H -0.1497 -0.7861 -3.9071
H -0.8809 0.8007 -4.2521
H -1.2984 -2.6913 -5.2374
H -2.4383 -2.1124 -6.4954
H -0.1790 0.4215 2.9189
H -0.4066 1.8868 0.1509
H -0.6910 3.5318 0.6773
H 1.3657 2.4083 4.8364
H 0.9132 0.7324 5.3082
H 2.6048 1.2727 5.4881

CN(c1cocn1)[C@H]1CNC[C@H]2OCC[C@H]21, C11H17N3O2:

Harmonic vibrations (cm^-1): 26, 43, 66, 87, 135, 162, 181, 208, 238, 280, 298, 326, 336, 375, 423, 433, 504, 535, 608, 624, 628, 648, 718, 727, 728, 791, 849, 857, 860, 902, 929, 938, 952, 973, 993, 1003, 1017, 1030, 1044, 1080, 1111, 1124, 1148, 1156, 1166, 1169, 1180, 1192, 1203, 1219, 1242, 1250, 1290, 1299, 1314, 1318, 1328, 1334, 1354, 1366, 1375, 1380, 1388, 1406, 1418, 1434, 1463, 1486, 1493, 1495, 1503, 1510, 1525, 1539, 1564, 1650, 2991, 3033, 3038, 3038, 3041, 3051, 3059, 3061, 3074, 3083, 3097, 3103, 3120, 3157, 3280, 3316, 3508
Zero-point energy: 7.749 eV
Entropy at 298.15 K (vibrations below 60 cm^-1 counted as 60): 492.6 J/(mol K)
Rotational constants (GHz): 0.954, 0.350, 0.321

33
CN(c1cocn1)[C@H]1CNC[C@H]2OCC[C@H]21 C11H17N3O2
C -0.8188 1.1238 1.9946
N -0.0306 -0.0441 1.6605
C 1.2873 0.0528 2.0522
C 1.9038 1.0041 2.8067
O 3.2131 0.6059 2.9844
C 3.3011 -0.5436 2.3049
N 2.2135 -0.9333 1.7295
C -0.2742 -0.7645 0.4089
C -1.7348 -1.1819 0.2615
N -1.9576 -1.9981 -0.9246
C -1.5620 -1.2854 -2.1331
C -0.1059 -0.8213 -2.1286
O 0.1230 0.1022 -3.1868
C 0.0575 1.4387 -2.6756
C -0.2558 1.3365 -1.1821
C 0.2547 -0.0662 -0.8480
H -0.4571 2.0401 1.5138
H -1.8554 0.9679 1.7158
H -0.7824 1.2714 3.0745
H 1.6058 1.9181 3.2791
H 4.2571 -1.0359 2.2955
H 0.2963 -1.6901 0.5064
H -2.3939 -0.3155 0.1751
H -2.0395 -1.7369 1.1488
H -1.4367 -2.8637 -0.8465
H -2.2103 -0.4111 -2.2328
H -1.7431 -1.9151 -3.0031
H 0.5535 -1.6777 -2.2871
H -0.7006 1.9940 -3.2278
H 1.0252 1.9143 -2.8434
H -1.3275 1.4248 -1.0013
H 0.2490 2.1144 -0.6135
H 1.3450 -0.0246 -0.7779

CN(c1cocn1)[C@H]1CNC[C@@H]2OCC[C@@H]12, C11H17N3O2:

Harmonic vibrations (cm^-1): 42, 62, 85, 100, 140, 166, 185, 219, 260, 268, 313, 327, 336, 364, 419, 464, 500, 514, 579, 623, 633, 636, 683, 724, 754, 811, 843, 856, 863, 895, 921, 934, 948, 979, 992, 1012, 1017, 1043, 1078, 1091, 1111, 1116, 1154, 1160, 1162, 1167, 1180, 1190, 1207, 1227, 1244, 1266, 1272, 1293, 1306, 1310, 1327, 1334, 1353, 1371, 1374, 1381, 1403, 1413, 1434, 1448, 1463, 1488, 1496, 1503, 1511, 1515, 1526, 1535, 1562, 1652, 2952, 2961, 2967, 2991, 3009, 3045, 3056, 3063, 3091, 3091, 3098, 3098, 3126, 3165, 3280, 3318, 3548
Zero-point energy: 7.749 eV
Entropy at 298.15 K (vibrations below 60 cm^-1 counted as 60): 487.2 J/(mol K)
Rotational constants (GHz): 0.948, 0.392, 0.327

33
CN(c1cocn1)[C@H]1CNC[C@@H]2OCC[C@@H]12 C11H17N3O2
C 1.5931 -0.7813 -1.2472
N 1.4617 0.0656 -0.0792
C 1.9348 -0.5043 1.0786
C 2.6174 -1.6724 1.2453
O 2.9289 -1.7806 2.5868
C 2.3978 -0.6834 3.1358
N 1.7971 0.1142 2.3169
C 0.3868 1.0447 0.0525
C 0.3136 2.0282 -1.1234
N -0.3666 1.4742 -2.2974
C -1.7526 1.0813 -2.0345
C -1.6649 -0.0226 -1.0111
O -2.9196 -0.5119 -0.5780
C -2.7166 -1.0906 0.7254
C -1.3160 -0.6612 1.2065
C -1.0241 0.4946 0.2613
H 1.0604 -1.7345 -1.1314
H 1.2033 -0.2630 -2.1161
H 2.6500 -1.0052 -1.4039
H 2.9564 -2.4586 0.6020
H 2.5130 -0.5611 4.1978
H 0.6548 1.6276 0.9317
H -0.2010 2.9248 -0.7479
H 1.3230 2.3172 -1.4138
H -0.3366 2.1497 -3.0477
H -2.3677 1.8970 -1.6277
H -2.2050 0.7350 -2.9625
H -1.0702 -0.8408 -1.4354
H -2.8103 -2.1749 0.6561
H -3.5057 -0.7132 1.3744
H -1.3034 -0.3802 2.2570
H -0.5914 -1.4630 1.0603
H -1.6404 1.3488 0.5689

CN(c1cscn1)c1ncccn1, C8H8N4S:

Harmonic vibrations (cm^-1): 24, 38, 105, 119, 151, 190, 296, 319, 358, 399, 415, 499, 534, 564, 645, 648, 694, 711, 730, 800, 816, 827, 840, 893, 907, 972, 999, 1004, 1007, 1084, 1100, 1119, 1154, 1164, 1218, 1245, 1277, 1330, 1340, 1412, 1438, 1468, 1476, 1495, 1498, 1539, 1564, 1606, 1641, 3064, 3141, 3168, 3171, 3205, 3230, 3235, 3322
Zero-point energy: 4.290 eV
Entropy at 298.15 K (vibrations below 60 cm^-1 counted as 60): 437.3 J/(mol K)
Rotational constants (GHz): 1.776, 0.441, 0.355

21
CN(c1cscn1)c1ncccn1 C8H8N4S
C -0.1573 -2.0652 -0.7032
N -0.1988 -0.6204 -0.4737
C -1.0505 0.1591 -1.2696
C -1.0920 1.5252 -1.4072
S -2.3153 1.9532 -2.5216
C -2.6872 0.3010 -2.7346
N -1.9683 -0.5250 -2.0317
C 0.5444 -0.1254 0.5676
N 0.5576 1.1977 0.7841
C 1.2831 1.6170 1.8174
C 2.0059 0.7618 2.6320
C 1.9294 -0.5851 2.3059
N 1.2079 -1.0455 1.2919
H -0.6244 -2.2693 -1.6564
H 0.8757 -2.3967 -0.7010
H -0.6903 -2.5977 0.0826
H -0.4903 2.2609 -0.9149
H -3.4712 -0.0211 -3.4007
H 1.2837 2.6862 1.9895
H 2.5932 1.1196 3.4622
H 2.4646 -1.3304 2.8813